Conformers, computed (gas phase, atoms numbered as in the SMILES, hydrogens last, ±0.004 eV)

ONc1ccnc2ncnnc12

conformer: shape | ΔE (eV)
- 1: H13-O1-N2-C3 -123°; O1-N2-C3-C4 26° | 0.000
- 2: H13-O1-N2-C3 -67°; O1-N2-C3-C4 -19° | 0.101
- 3: H13-O1-N2-C3 -61°; O1-N2-C3-C4 -145°; hydrogen bond O1-H···N11 1.94 Å | 0.141

CO[C@]12CCC[C@H]1[C@@]1(COc3ccoc3)SCC[C@]1(C)CSC2

- 1: C1-O2-C3-C4 -48°; C7-C8-C9-O10 177°; C8-C9-O10-C11 -177°; C9-O10-C11-C12 179° | 0.000
- 2: C1-O2-C3-C4 -50°; C7-C8-C9-O10 -66°; C8-C9-O10-C11 174°; C9-O10-C11-C12 -179° | 0.022
- 3: C1-O2-C3-C4 53°; C7-C8-C9-O10 56°; C8-C9-O10-C11 -173°; C9-O10-C11-C12 -112° | 0.055
- 4: C1-O2-C3-C4 -179°; C7-C8-C9-O10 60°; C8-C9-O10-C11 180°; C9-O10-C11-C12 0° | 0.065
- 5: C1-O2-C3-C4 -48°; C7-C8-C9-O10 -176°; C8-C9-O10-C11 -108°; C9-O10-C11-C12 -169° | 0.072

CO[C@]12CCC[C@H]1[C@@]1(COc3ccoc3)SCC[C@@]1(C)CSC2

- 1: C1-O2-C3-C4 -71°; C7-C8-C9-O10 -51°; C8-C9-O10-C11 -176°; C9-O10-C11-C12 -3° | 0.000
- 2: C1-O2-C3-C4 -74°; C7-C8-C9-O10 -81°; C8-C9-O10-C11 163°; C9-O10-C11-C12 -41° | 0.074
- 3: C1-O2-C3-C4 -74°; C7-C8-C9-O10 -175°; C8-C9-O10-C11 -118°; C9-O10-C11-C12 -164° | 0.101
- 4: C1-O2-C3-C4 52°; C7-C8-C9-O10 -81°; C8-C9-O10-C11 167°; C9-O10-C11-C12 71° | 0.119
- 5: C1-O2-C3-C4 -71°; C7-C8-C9-O10 57°; C8-C9-O10-C11 -169°; C9-O10-C11-C12 176° | 0.124

CO[C@]12CCC[C@@H]1[C@]1(COc3ccoc3)SCC[C@]1(C)CSC2

- 1: C1-O2-C3-C4 -71°; C7-C8-C9-O10 64°; C8-C9-O10-C11 180°; C9-O10-C11-C12 -180° | 0.000
- 2: C1-O2-C3-C4 -69°; C7-C8-C9-O10 52°; C8-C9-O10-C11 179°; C9-O10-C11-C12 -179° | 0.074
- 3: C1-O2-C3-C4 -67°; C7-C8-C9-O10 -52°; C8-C9-O10-C11 -177°; C9-O10-C11-C12 179° | 0.243
- 4: C1-O2-C3-C4 -80°; C7-C8-C9-O10 51°; C8-C9-O10-C11 180°; C9-O10-C11-C12 9° | 0.293
- 5: C1-O2-C3-C4 -68°; C7-C8-C9-O10 -177°; C8-C9-O10-C11 170°; C9-O10-C11-C12 13° | 0.296

N[C@H](S)C(=O)NCCc1ccccc1

- 1: H15-N1-C2-S3 47°; N1-C2-S3-H18 -155°; N1-C2-C4-O5 161°; C2-C4-N6-C7 169°; C4-N6-C7-C8 -66°; hydrogen bond N6-H···N1 2.13 Å | 0.000
- 2: H15-N1-C2-S3 -72°; N1-C2-S3-H18 -55°; N1-C2-C4-O5 -36°; C2-C4-N6-C7 -172°; C4-N6-C7-C8 65° | 0.048
- 3: H15-N1-C2-S3 42°; N1-C2-S3-H18 -154°; N1-C2-C4-O5 164°; C2-C4-N6-C7 -177°; C4-N6-C7-C8 -80° | 0.071
- 4: H15-N1-C2-S3 43°; N1-C2-S3-H18 -155°; N1-C2-C4-O5 166°; C2-C4-N6-C7 180°; C4-N6-C7-C8 156° | 0.081
- 5: H15-N1-C2-S3 -54°; N1-C2-S3-H18 174°; N1-C2-C4-O5 -164°; C2-C4-N6-C7 170°; C4-N6-C7-C8 -85° | 0.097

C[C@H]1CC[C@H]2[C@H](/N=C\c3cc(CCO)c[nH]3)CCN[C@H]2C1

- 1: C5-C6-N7-C8 151°; N7-C8-C9-C10 -169°; C10-C11-C12-C13 85°; C11-C12-C13-O14 -60°; C12-C13-O14-H38 57°; C1 on C2 axial; C6 on C5 equatorial; N19 on C20 axial; C4 on C5 axial; N7 on C6 axial; C21 on C20 equatorial | 0.000
- 2: C5-C6-N7-C8 151°; N7-C8-C9-C10 -170°; C10-C11-C12-C13 113°; C11-C12-C13-O14 68°; C12-C13-O14-H38 -174°; C1 on C2 axial; C6 on C5 equatorial; N19 on C20 axial; C4 on C5 axial; N7 on C6 axial; C21 on C20 equatorial | 0.053
- 3: C5-C6-N7-C8 154°; N7-C8-C9-C10 -174°; C10-C11-C12-C13 177°; C11-C12-C13-O14 179°; C12-C13-O14-H38 180°; C1 on C2 axial; C6 on C5 equatorial; N19 on C20 axial; C4 on C5 axial; N7 on C6 axial; C21 on C20 equatorial | 0.097
- 4: C5-C6-N7-C8 152°; N7-C8-C9-C10 11°; C10-C11-C12-C13 83°; C11-C12-C13-O14 -60°; C12-C13-O14-H38 59° | 0.123
- 5: C5-C6-N7-C8 153°; N7-C8-C9-C10 -172°; C10-C11-C12-C13 76°; C11-C12-C13-O14 61°; C12-C13-O14-H38 -55° | 0.124